Vibrations of N#C[C@H]1CC[C@H]2SCN[C@]2([C@@H](CO)Cc2ccccc2)O1, C16H20N2O2S, calculated (isolated molecules, harmonic)

Vibrational wavenumbers, cm⁻¹: 28, 30, 47, 60, 84, 125, 135, 139, 157, 182, 187, 219, 247, 259, 274, 311, 316, 355, 364, 384, 411, 443, 468, 496, 515, 523, 542, 564, 586, 606, 629, 638, 656, 699, 713, 748, 771, 808, 837, 858, 861, 884, 894, 924, 929, 941, 956, 984, 988, 994, 998, 1006, 1019, 1036, 1050, 1060, 1081, 1094, 1105, 1115, 1120, 1130, 1154, 1172, 1183, 1198, 1199, 1220, 1238, 1249, 1260, 1274, 1299, 1309, 1319, 1322, 1326, 1342, 1350, 1367, 1375, 1382, 1389, 1400, 1405, 1454, 1465, 1484, 1491, 1497, 1515, 1517, 1519, 1533, 1632, 1654, 2300, 3016, 3030, 3053, 3064, 3068, 3078, 3080, 3094, 3111, 3115, 3128, 3132, 3152, 3153, 3176, 3185, 3194, 3207, 3507, 3736
Zero-point energy: 215.4 kcal/mol
Entropy at 298.15 K (vibrations below 60 cm^-1 counted as 60): 585.0 J/(mol K)
Rotational constants (GHz): 0.383, 0.215, 0.185